Isomers, calculated (gas phase, 298.15 K, ±0.008 eV):

C9H19NO

isomer,ΔH relative to the lowest isomer listed (eV)
CCO[C@@H]1CCCC[C@@H]1NC,0.040
CCO[C@@H]1CCCC[C@H]1NC,0.000

C5H9BrClN

isomer,ΔH relative to the lowest isomer listed (eV)
Cl[C@@H]1CCC[C@H](Br)N1,0.009
Cl[C@@H]1CCC[C@@H](Br)N1,0.000